# Tautomeric equilibria, calculated (isolated molecules, 298.15 K, machine-learned potential, ±1.5 kJ/mol)

| tautomer A | tautomer B | ΔH (A to B) (kJ/mol) | ΔG (A to B) (kJ/mol) |
| --- | --- | --- | --- |
| C=C(O)OCNCCC | CCCNCOC(C)=O | -113 | -114 |
| CCCNC=[N+]([O-])O | CCCNC[N+](=O)[O-] | -48 | -45 |
| CCNC=C(C)O | CCNCC(C)=O | -25 | -29 |
| C=C(O)CNCC | CCNCC(C)=O | -43 | -47 |
| C=C(O)NCNCC | CCNCNC(C)=O | -96 | -103 |
| CCNCN=C(C)O | CCNCNC(C)=O | -40 | -45 |
| CCNC=[N+]([O-])O | CCNC[N+](=O)[O-] | -47 | -46 |
| CN(C)CNC=C(O)O | CN(C)CNCC(=O)O | -84 | -83 |
| CN(C)CNC=CO | CN(C)CNCC=O | -27 | -24 |
| CNC=C(O)OC | CNCC(=O)OC | -101 | -101 |